Conformers of N[C@H]1CCC(=O)[C@H](C(=O)O)C1 (calculated, gas phase, atoms numbered as in the SMILES, hydrogens last, machine-learned potential, ±0.1 kcal/mol)

conformer: shape, energy above the lowest (kcal/mol)
1: H12-N1-C2-C3 63°; C5-C7-C8-O9 -178°; C7-C8-O10-H20 -1°; hydrogen bond O10-H···O6 1.70 Å, 0.00
2: H12-N1-C2-C3 61°; C5-C7-C8-O9 -99°; C7-C8-O10-H20 -176°, 1.13
3: H12-N1-C2-C3 62°; C5-C7-C8-O9 98°; C7-C8-O10-H20 176°, 2.11
4: H12-N1-C2-C3 60°; C5-C7-C8-O9 -5°; C7-C8-O10-H20 -179°, 2.27
5: H12-N1-C2-C3 180°; C5-C7-C8-O9 -130°; C7-C8-O10-H20 -7°; hydrogen bond O10-H···O6 2.00 Å, 3.07